## Geometry (calculated, gas phase, Å, at the energy minimum)

27
C8H16NPS
H -2.167 1.058 -0.376
C -0.307 -0.769 0.283
H 1.193 -2.769 -1.608
C -1.437 0.945 -1.181
H -1.975 1.085 -2.121
H 1.663 -2.015 2.220
H 0.049 -2.291 2.901
H -1.982 3.406 -0.219
H -0.094 -0.618 -1.856
H -1.673 -1.185 -1.314
P -0.016 -2.588 0.496
C 0.590 1.855 0.129
C 1.462 -2.870 -0.557
H 1.027 -3.664 2.384
C 0.767 -2.631 2.155
H 0.041 3.178 1.682
H 1.509 2.425 -0.047
C -0.905 3.241 -0.231
H -0.385 4.168 -0.485
H 0.090 2.256 -2.006
H 1.797 -3.894 -0.397
S 1.168 0.230 0.616
C -0.874 -0.470 -1.104
N -0.373 2.574 0.983
H 2.279 -2.186 -0.330
C -0.385 2.041 -1.051
H -1.062 -0.514 1.033
SMILES: CP(C)[C@@H]1CC[C@H]2CN[C@H]2S1

33
C10H17ClNO2PS
H -0.755 1.303 -0.775
O -1.950 -0.568 3.779
C -0.583 -0.758 -0.198
H 2.031 0.090 -0.419
H -1.549 1.815 -3.068
Cl -2.157 -1.256 -0.921
C -0.788 -0.556 1.304
H 2.093 1.343 1.718
H 2.329 1.401 -2.833
C 1.289 0.872 -0.229
C 1.312 1.553 -3.186
H 0.084 -1.602 -0.385
H -1.584 0.175 1.450
H 0.485 1.975 1.422
C 0.503 -0.085 1.986
H -2.161 0.160 -3.267
C -1.321 0.820 -3.456
H 1.341 1.589 -4.275
H 0.939 2.511 -2.820
H 1.675 1.781 -0.686
H 0.232 0.206 3.001
H 1.994 -1.459 1.166
C 1.426 -1.299 2.081
C 1.127 1.104 1.269
P 0.223 0.144 -2.723
H -1.811 -2.502 1.363
C -0.036 0.484 -0.899
O -2.565 -2.643 3.651
N -1.965 -1.665 3.242
S 0.361 -2.749 2.363
H -1.174 0.892 -4.534
C -1.168 -1.871 1.969
H 2.122 -1.205 2.912
SMILES: CP(C)[C@@H]1CC[C@@H]2CS[C@@H]([N+](=O)[O-])[C@@H]2[C@H]1Cl

33
C10H17ClNO2PS
C 0.274 1.140 -0.168
C -2.597 -1.055 -1.475
C -0.982 0.814 -2.473
H -0.941 -1.955 0.491
C 2.370 -1.521 2.324
H -1.164 0.600 2.153
H 1.175 0.999 1.762
H 4.232 -0.581 0.212
C -0.588 -0.240 1.758
H 2.555 -0.661 2.970
H -2.467 0.611 -0.127
Cl -0.561 2.638 0.385
H -2.370 -1.382 1.342
N -1.588 2.206 -2.422
H 3.489 0.826 0.998
H 0.037 -0.583 -1.326
C -1.472 -1.055 0.815
H 1.154 1.503 -0.695
S -2.142 -0.388 -3.117
P 1.891 -1.013 0.625
H 1.597 -2.144 2.770
C -1.851 -0.242 -0.419
H -0.133 0.927 -3.139
H -0.296 -0.847 2.615
C -0.589 0.287 -1.093
H -2.293 -2.101 -1.448
C 3.343 0.049 0.245
C 0.663 0.323 1.070
O -0.869 3.110 -2.819
H 3.237 0.515 -0.733
H -3.675 -0.993 -1.353
O -2.716 2.333 -1.985
H 3.279 -2.117 2.260
SMILES: CP(C)[C@@H]1CC[C@@H]2CS[C@@H]([N+](=O)[O-])[C@H]2[C@H]1Cl